Computed vibrations (isolated molecules, harmonic):

C[P@](CN)[C@H]1CC[C@H]2SN[C@@H](S(N)(=O)=O)[C@@H]21, C8H18N3O2PS2

Vibrational wavenumbers, cm⁻¹: 38, 56, 72, 91, 98, 117, 136, 157, 183, 197, 200, 226, 239, 263, 273, 277, 290, 338, 358, 380, 398, 417, 474, 493, 541, 544, 560, 619, 658, 673, 687, 714, 756, 792, 807, 821, 852, 878, 890, 910, 912, 938, 947, 968, 993, 1016, 1033, 1070, 1094, 1100, 1108, 1122, 1132, 1167, 1181, 1191, 1217, 1244, 1274, 1280, 1284, 1293, 1302, 1318, 1326, 1342, 1356, 1367, 1394, 1396, 1418, 1472, 1481, 1494, 1499, 1514, 1578, 1657, 2984, 3010, 3024, 3027, 3041, 3044, 3064, 3084, 3089, 3105, 3109, 3128, 3151, 3500, 3527, 3531, 3584, 3641
Zero-point energy: 733 kJ/mol
Entropy at 298.15 K (vibrations below 60 cm^-1 counted as 60): 563.5 J/(mol K)
Rotational constants (GHz): 0.555, 0.317, 0.226

C[P@](CN)[C@H]1CC[C@@H]2SN[C@@H](S(N)(=O)=O)[C@H]12, C8H18N3O2PS2

Vibrational wavenumbers, cm⁻¹: 26, 41, 58, 86, 133, 151, 162, 172, 178, 198, 227, 235, 246, 259, 290, 304, 327, 346, 368, 383, 404, 443, 486, 487, 516, 574, 603, 672, 685, 700, 712, 728, 747, 780, 812, 831, 877, 880, 886, 902, 913, 929, 933, 954, 965, 1011, 1028, 1073, 1077, 1095, 1115, 1124, 1132, 1143, 1168, 1184, 1226, 1246, 1271, 1283, 1294, 1307, 1312, 1316, 1325, 1340, 1348, 1358, 1372, 1392, 1416, 1474, 1477, 1493, 1503, 1509, 1610, 1650, 2992, 3010, 3030, 3034, 3041, 3073, 3077, 3081, 3104, 3110, 3113, 3118, 3129, 3495, 3508, 3511, 3586, 3616
Zero-point energy: 735 kJ/mol
Entropy at 298.15 K (vibrations below 60 cm^-1 counted as 60): 552.9 J/(mol K)
Rotational constants (GHz): 0.507, 0.384, 0.264

CP(C)/C=C/C[N+](=O)[O-], C5H10NO2P

Vibrational wavenumbers, cm⁻¹: 23, 37, 74, 127, 148, 202, 226, 250, 270, 311, 326, 418, 485, 638, 680, 717, 731, 759, 827, 832, 891, 924, 937, 966, 986, 1000, 1112, 1206, 1284, 1314, 1323, 1331, 1346, 1408, 1468, 1469, 1478, 1480, 1483, 1614, 1668, 3030, 3033, 3084, 3121, 3123, 3124, 3129, 3129, 3170, 3188
Zero-point energy: 394 kJ/mol
Entropy at 298.15 K (vibrations below 60 cm^-1 counted as 60): 436.3 J/(mol K)
Rotational constants (GHz): 2.814, 0.573, 0.548

CP(C)/C=C\C[N+](=O)[O-], C5H10NO2P

Vibrational wavenumbers, cm⁻¹: 27, 45, 63, 128, 166, 199, 220, 229, 262, 288, 434, 476, 513, 634, 688, 690, 730, 734, 811, 836, 894, 926, 933, 974, 985, 1002, 1066, 1207, 1254, 1316, 1330, 1340, 1379, 1411, 1467, 1469, 1477, 1482, 1485, 1612, 1657, 3028, 3031, 3100, 3115, 3117, 3117, 3130, 3141, 3164, 3180
Zero-point energy: 395 kJ/mol
Entropy at 298.15 K (vibrations below 60 cm^-1 counted as 60): 433.9 J/(mol K)
Rotational constants (GHz): 3.010, 0.732, 0.644

FC(F)(F)[C@H]1NC[C@H]2CCCCC[C@H]21, C10H16F3N

Vibrational wavenumbers, cm⁻¹: 48, 73, 120, 160, 194, 236, 255, 258, 292, 312, 336, 366, 415, 455, 497, 505, 543, 580, 610, 662, 714, 764, 784, 822, 852, 852, 861, 908, 955, 967, 1000, 1010, 1025, 1049, 1074, 1088, 1098, 1136, 1142, 1150, 1175, 1188, 1220, 1232, 1242, 1246, 1278, 1297, 1307, 1312, 1324, 1340, 1357, 1364, 1383, 1388, 1396, 1402, 1404, 1408, 1411, 1488, 1489, 1490, 1491, 1501, 1510, 1517, 3011, 3012, 3014, 3017, 3020, 3035, 3046, 3058, 3064, 3064, 3068, 3072, 3090, 3094, 3114, 3549
Zero-point energy: 680 kJ/mol
Entropy at 298.15 K (vibrations below 60 cm^-1 counted as 60): 452.1 J/(mol K)
Rotational constants (GHz): 1.166, 0.521, 0.440